## Bond lengths and angles (calculated, gas phase, atoms numbered as in the SMILES, hydrogens last)

### OC[C@H]1CCC=C[C@@H]1[C@H]1CO1

{"bond": "O1-C2", "length_angstrom": 1.417}
{"bond": "C2-C3", "length_angstrom": 1.528}
{"bond": "C3-C4", "length_angstrom": 1.525}
{"bond": "C4-C5", "length_angstrom": 1.526}
{"bond": "C5-C6", "length_angstrom": 1.501}
{"bond": "C6=C7", "length_angstrom": 1.334}
{"bond": "C7-C8", "length_angstrom": 1.506}
{"bond": "C8-C9", "length_angstrom": 1.503}
{"bond": "C9-C10", "length_angstrom": 1.461}
{"bond": "C10-O11", "length_angstrom": 1.434}
{"bond": "C8-C3", "length_angstrom": 1.531}
{"bond": "O11-C9", "length_angstrom": 1.439}
{"bond": "O1-H12", "length_angstrom": 0.962}
{"bond": "C2-H13", "length_angstrom": 1.091}
{"bond": "C2-H14", "length_angstrom": 1.093}
{"bond": "C3-H15", "length_angstrom": 1.098}
{"bond": "C4-H16", "length_angstrom": 1.091}
{"bond": "C4-H17", "length_angstrom": 1.092}
{"bond": "C5-H18", "length_angstrom": 1.092}
{"bond": "C5-H19", "length_angstrom": 1.095}
{"bond": "C6-H20", "length_angstrom": 1.083}
{"bond": "C7-H21", "length_angstrom": 1.085}
{"bond": "C8-H22", "length_angstrom": 1.096}
{"bond": "C9-H23", "length_angstrom": 1.086}
{"bond": "C10-H24", "length_angstrom": 1.083}
{"bond": "C10-H25", "length_angstrom": 1.082}

{"angle": "O1-C2-C3", "value_degrees": 113.3}
{"angle": "C2-C3-C4", "value_degrees": 113.0}
{"angle": "C2-C3-C8", "value_degrees": 112.1}
{"angle": "C4-C3-C8", "value_degrees": 108.5}
{"angle": "C3-C4-C5", "value_degrees": 110.7}
{"angle": "C4-C5-C6", "value_degrees": 112.1}
{"angle": "C5-C6-C7", "value_degrees": 123.3}
{"angle": "C6-C7-C8", "value_degrees": 123.0}
{"angle": "C7-C8-C9", "value_degrees": 111.1}
{"angle": "C7-C8-C3", "value_degrees": 110.8}
{"angle": "C9-C8-C3", "value_degrees": 112.1}
{"angle": "C8-C9-C10", "value_degrees": 121.0}
{"angle": "C8-C9-O11", "value_degrees": 115.5}
{"angle": "C10-C9-O11", "value_degrees": 59.3}

### OC[C@H]1CCC=C[C@@H]1F

{"bond": "O1-C2", "length_angstrom": 1.414}
{"bond": "C2-C3", "length_angstrom": 1.521}
{"bond": "C3-C4", "length_angstrom": 1.527}
{"bond": "C4-C5", "length_angstrom": 1.525}
{"bond": "C5-C6", "length_angstrom": 1.500}
{"bond": "C6=C7", "length_angstrom": 1.333}
{"bond": "C7-C8", "length_angstrom": 1.493}
{"bond": "C8-F9", "length_angstrom": 1.409}
{"bond": "C8-C3", "length_angstrom": 1.516}
{"bond": "O1-H10", "length_angstrom": 0.960}
{"bond": "C2-H11", "length_angstrom": 1.090}
{"bond": "C2-H12", "length_angstrom": 1.098}
{"bond": "C3-H13", "length_angstrom": 1.094}
{"bond": "C4-H14", "length_angstrom": 1.090}
{"bond": "C4-H15", "length_angstrom": 1.094}
{"bond": "C5-H16", "length_angstrom": 1.091}
{"bond": "C5-H17", "length_angstrom": 1.094}
{"bond": "C6-H18", "length_angstrom": 1.083}
{"bond": "C7-H19", "length_angstrom": 1.082}
{"bond": "C8-H20", "length_angstrom": 1.095}

{"angle": "O1-C2-C3", "value_degrees": 113.7}
{"angle": "C2-C3-C4", "value_degrees": 111.5}
{"angle": "C2-C3-C8", "value_degrees": 112.0}
{"angle": "C4-C3-C8", "value_degrees": 107.6}
{"angle": "C3-C4-C5", "value_degrees": 111.2}
{"angle": "C4-C5-C6", "value_degrees": 111.8}
{"angle": "C5-C6-C7", "value_degrees": 123.1}
{"angle": "C6-C7-C8", "value_degrees": 122.5}
{"angle": "C7-C8-F9", "value_degrees": 108.1}
{"angle": "C7-C8-C3", "value_degrees": 112.9}
{"angle": "F9-C8-C3", "value_degrees": 109.6}

### OCC[C@H]1CCC=C[C@@H]1CCO

{"bond": "O1-C2", "length_angstrom": 1.428}
{"bond": "C2-C3", "length_angstrom": 1.524}
{"bond": "C3-C4", "length_angstrom": 1.533}
{"bond": "C4-C5", "length_angstrom": 1.529}
{"bond": "C5-C6", "length_angstrom": 1.522}
{"bond": "C6-C7", "length_angstrom": 1.500}
{"bond": "C7=C8", "length_angstrom": 1.334}
{"bond": "C8-C9", "length_angstrom": 1.507}
{"bond": "C9-C10", "length_angstrom": 1.537}
{"bond": "C10-C11", "length_angstrom": 1.520}
{"bond": "C11-O12", "length_angstrom": 1.418}
{"bond": "C9-C4", "length_angstrom": 1.533}
{"bond": "O1-H13", "length_angstrom": 0.960}
{"bond": "C2-H14", "length_angstrom": 1.089}
{"bond": "C2-H15", "length_angstrom": 1.092}
{"bond": "C3-H16", "length_angstrom": 1.093}
{"bond": "C3-H17", "length_angstrom": 1.093}
{"bond": "C4-H18", "length_angstrom": 1.097}
{"bond": "C5-H19", "length_angstrom": 1.092}
{"bond": "C5-H20", "length_angstrom": 1.094}
{"bond": "C6-H21", "length_angstrom": 1.092}
{"bond": "C6-H22", "length_angstrom": 1.095}
{"bond": "C7-H23", "length_angstrom": 1.083}
{"bond": "C8-H24", "length_angstrom": 1.084}
{"bond": "C9-H25", "length_angstrom": 1.096}
{"bond": "C10-H26", "length_angstrom": 1.093}
{"bond": "C10-H27", "length_angstrom": 1.091}
{"bond": "C11-H28", "length_angstrom": 1.096}
{"bond": "C11-H29", "length_angstrom": 1.089}
{"bond": "O12-H30", "length_angstrom": 0.964}

{"angle": "O1-C2-C3", "value_degrees": 113.5}
{"angle": "C2-C3-C4", "value_degrees": 116.2}
{"angle": "C3-C4-C5", "value_degrees": 111.1}
{"angle": "C3-C4-C9", "value_degrees": 114.0}
{"angle": "C5-C4-C9", "value_degrees": 110.0}
{"angle": "C4-C5-C6", "value_degrees": 111.2}
{"angle": "C5-C6-C7", "value_degrees": 110.9}
{"angle": "C6-C7-C8", "value_degrees": 122.9}
{"angle": "C7-C8-C9", "value_degrees": 124.6}
{"angle": "C8-C9-C10", "value_degrees": 109.3}
{"angle": "C8-C9-C4", "value_degrees": 111.2}
{"angle": "C10-C9-C4", "value_degrees": 112.4}
{"angle": "C9-C10-C11", "value_degrees": 113.2}
{"angle": "C10-C11-O12", "value_degrees": 112.4}

### OCC[C@H]1CC=CCC1

{"bond": "O1-C2", "length_angstrom": 1.424}
{"bond": "C2-C3", "length_angstrom": 1.513}
{"bond": "C3-C4", "length_angstrom": 1.525}
{"bond": "C4-C5", "length_angstrom": 1.527}
{"bond": "C5-C6", "length_angstrom": 1.502}
{"bond": "C6=C7", "length_angstrom": 1.334}
{"bond": "C7-C8", "length_angstrom": 1.501}
{"bond": "C8-C9", "length_angstrom": 1.524}
{"bond": "C9-C4", "length_angstrom": 1.525}
{"bond": "O1-H10", "length_angstrom": 0.958}
{"bond": "C2-H11", "length_angstrom": 1.094}
{"bond": "C2-H12", "length_angstrom": 1.093}
{"bond": "C3-H13", "length_angstrom": 1.095}
{"bond": "C3-H14", "length_angstrom": 1.093}
{"bond": "C4-H15", "length_angstrom": 1.094}
{"bond": "C5-H16", "length_angstrom": 1.097}
{"bond": "C5-H17", "length_angstrom": 1.092}
{"bond": "C6-H18", "length_angstrom": 1.084}
{"bond": "C7-H19", "length_angstrom": 1.083}
{"bond": "C8-H20", "length_angstrom": 1.092}
{"bond": "C8-H21", "length_angstrom": 1.095}
{"bond": "C9-H22", "length_angstrom": 1.092}
{"bond": "C9-H23", "length_angstrom": 1.095}

{"angle": "O1-C2-C3", "value_degrees": 108.0}
{"angle": "C2-C3-C4", "value_degrees": 114.5}
{"angle": "C3-C4-C5", "value_degrees": 112.2}
{"angle": "C3-C4-C9", "value_degrees": 110.6}
{"angle": "C5-C4-C9", "value_degrees": 109.5}
{"angle": "C4-C5-C6", "value_degrees": 112.5}
{"angle": "C5-C6-C7", "value_degrees": 123.5}
{"angle": "C6-C7-C8", "value_degrees": 123.0}
{"angle": "C7-C8-C9", "value_degrees": 111.4}
{"angle": "C8-C9-C4", "value_degrees": 111.2}

### OCC[C@H]1CCC=C[C@@H]1C(F)(F)F

{"bond": "O1-C2", "length_angstrom": 1.422}
{"bond": "C2-C3", "length_angstrom": 1.513}
{"bond": "C3-C4", "length_angstrom": 1.532}
{"bond": "C4-C5", "length_angstrom": 1.530}
{"bond": "C5-C6", "length_angstrom": 1.524}
{"bond": "C6-C7", "length_angstrom": 1.499}
{"bond": "C7=C8", "length_angstrom": 1.334}
{"bond": "C8-C9", "length_angstrom": 1.506}
{"bond": "C9-C10", "length_angstrom": 1.515}
{"bond": "C10-F11", "length_angstrom": 1.340}
{"bond": "C10-F12", "length_angstrom": 1.342}
{"bond": "C10-F13", "length_angstrom": 1.338}
{"bond": "C9-C4", "length_angstrom": 1.537}
{"bond": "O1-H14", "length_angstrom": 0.958}
{"bond": "C2-H15", "length_angstrom": 1.093}
{"bond": "C2-H16", "length_angstrom": 1.094}
{"bond": "C3-H17", "length_angstrom": 1.093}
{"bond": "C3-H18", "length_angstrom": 1.092}
{"bond": "C4-H19", "length_angstrom": 1.090}
{"bond": "C5-H20", "length_angstrom": 1.089}
{"bond": "C5-H21", "length_angstrom": 1.090}
{"bond": "C6-H22", "length_angstrom": 1.095}
{"bond": "C6-H23", "length_angstrom": 1.091}
{"bond": "C7-H24", "length_angstrom": 1.083}
{"bond": "C8-H25", "length_angstrom": 1.082}
{"bond": "C9-H26", "length_angstrom": 1.094}

{"angle": "O1-C2-C3", "value_degrees": 107.8}
{"angle": "C2-C3-C4", "value_degrees": 114.1}
{"angle": "C3-C4-C5", "value_degrees": 112.7}
{"angle": "C3-C4-C9", "value_degrees": 108.5}
{"angle": "C5-C4-C9", "value_degrees": 110.6}
{"angle": "C4-C5-C6", "value_degrees": 111.8}
{"angle": "C5-C6-C7", "value_degrees": 111.5}
{"angle": "C6-C7-C8", "value_degrees": 123.7}
{"angle": "C7-C8-C9", "value_degrees": 123.4}
{"angle": "C8-C9-C10", "value_degrees": 110.6}
{"angle": "C8-C9-C4", "value_degrees": 112.9}
{"angle": "C10-C9-C4", "value_degrees": 112.8}
{"angle": "C9-C10-F11", "value_degrees": 111.5}
{"angle": "C9-C10-F12", "value_degrees": 111.1}

### OCC[C@H]1CCC=C[C@H]1C(F)F

{"bond": "O1-C2", "length_angstrom": 1.420}
{"bond": "C2-C3", "length_angstrom": 1.520}
{"bond": "C3-C4", "length_angstrom": 1.533}
{"bond": "C4-C5", "length_angstrom": 1.529}
{"bond": "C5-C6", "length_angstrom": 1.525}
{"bond": "C6-C7", "length_angstrom": 1.500}
{"bond": "C7=C8", "length_angstrom": 1.335}
{"bond": "C8-C9", "length_angstrom": 1.507}
{"bond": "C9-C10", "length_angstrom": 1.510}
{"bond": "C10-F11", "length_angstrom": 1.362}
{"bond": "C10-F12", "length_angstrom": 1.362}
{"bond": "C9-C4", "length_angstrom": 1.537}
{"bond": "O1-H13", "length_angstrom": 0.959}
{"bond": "C2-H14", "length_angstrom": 1.094}
{"bond": "C2-H15", "length_angstrom": 1.088}
{"bond": "C3-H16", "length_angstrom": 1.094}
{"bond": "C3-H17", "length_angstrom": 1.094}
{"bond": "C4-H18", "length_angstrom": 1.090}
{"bond": "C5-H19", "length_angstrom": 1.089}
{"bond": "C5-H20", "length_angstrom": 1.093}
{"bond": "C6-H21", "length_angstrom": 1.095}
{"bond": "C6-H22", "length_angstrom": 1.091}
{"bond": "C7-H23", "length_angstrom": 1.083}
{"bond": "C8-H24", "length_angstrom": 1.083}
{"bond": "C9-H25", "length_angstrom": 1.096}
{"bond": "C10-H26", "length_angstrom": 1.089}

{"angle": "O1-C2-C3", "value_degrees": 112.9}
{"angle": "C2-C3-C4", "value_degrees": 113.8}
{"angle": "C3-C4-C5", "value_degrees": 112.5}
{"angle": "C3-C4-C9", "value_degrees": 112.5}
{"angle": "C5-C4-C9", "value_degrees": 107.6}
{"angle": "C4-C5-C6", "value_degrees": 111.6}
{"angle": "C5-C6-C7", "value_degrees": 111.4}
{"angle": "C6-C7-C8", "value_degrees": 123.2}
{"angle": "C7-C8-C9", "value_degrees": 123.2}
{"angle": "C8-C9-C10", "value_degrees": 109.7}
{"angle": "C8-C9-C4", "value_degrees": 112.0}
{"angle": "C10-C9-C4", "value_degrees": 112.9}
{"angle": "C9-C10-F11", "value_degrees": 110.3}
{"angle": "C9-C10-F12", "value_degrees": 109.8}